Calculated conformers (gas phase, atoms numbered as in the SMILES, hydrogens last, ±0.4 kJ/mol):

COC[C@](C)(c1cccc(C(=O)OC)c1)[C@@H](O)NN:

conformer: shape, energy above the lowest (kJ/mol)
- 1: C1-O2-C3-C4 177°; O2-C3-C4-C5 -68°; C3-C4-C6-C7 129°; C9-C10-C11-O12 2°; C10-C11-O13-C14 -179°; hydrogen bond O17-H···O2 2.06 Å, 0.0
- 2: C1-O2-C3-C4 -176°; O2-C3-C4-C5 -177°; C3-C4-C6-C7 -180°; C9-C10-C11-O12 -179°; C10-C11-O13-C14 180°; hydrogen bond N18-H···O2 2.06 Å, 0.7
- 3: C1-O2-C3-C4 178°; O2-C3-C4-C5 -165°; C3-C4-C6-C7 -26°; C9-C10-C11-O12 180°; C10-C11-O13-C14 -179°; hydrogen bond O17-H···O2 1.88 Å, 3.1
- 4: C1-O2-C3-C4 -176°; O2-C3-C4-C5 -57°; C3-C4-C6-C7 -39°; C9-C10-C11-O12 178°; C10-C11-O13-C14 -180°, 4.0
- 5: C1-O2-C3-C4 177°; O2-C3-C4-C5 -167°; C3-C4-C6-C7 159°; C9-C10-C11-O12 -177°; C10-C11-O13-C14 -180°, 12.8

C/C(=C/C(C)C)[C@]1(C=O)[C@H](B(O)O)CC[C@@]1(O)C(F)F:

- 1: C2-C3-C4-C5 -116°; C1-C2-C7-C8 -131°; C2-C7-C8-O9 -144°; C7-C10-B11-O12 -58°; C10-B11-O12-H34 6°; hydrogen bond O12-H···O17 1.90 Å, 0.0
- 2: C2-C3-C4-C5 129°; C1-C2-C7-C8 -163°; C2-C7-C8-O9 -123°; C7-C10-B11-O12 -110°; C10-B11-O12-H34 179°; hydrogen bond O13-H···O9 2.06 Å, 11.3
- 3: C2-C3-C4-C5 -111°; C1-C2-C7-C8 -130°; C2-C7-C8-O9 -140°; C7-C10-B11-O12 122°; C10-B11-O12-H34 177°; hydrogen bond O17-H···O13 1.95 Å, 24.2

C/C(=C\C(C)C)[C@]1(C=O)[C@@H](B(O)O)CC[C@]1(O)C(F)F:

- 1: C2-C3-C4-C5 145°; C1-C2-C7-C8 140°; C2-C7-C8-O9 -43°; C7-C10-B11-O12 5°; C10-B11-O12-H34 10°; hydrogen bond O12-H···O9 1.87 Å, 0.0
- 2: C2-C3-C4-C5 142°; C1-C2-C7-C8 140°; C2-C7-C8-O9 -122°; C7-C10-B11-O12 -47°; C10-B11-O12-H34 -178°, 5.0
- 3: C2-C3-C4-C5 -100°; C1-C2-C7-C8 -53°; C2-C7-C8-O9 -127°; C7-C10-B11-O12 -46°; C10-B11-O12-H34 -178°, 10.0
- 4: C2-C3-C4-C5 100°; C1-C2-C7-C8 141°; C2-C7-C8-O9 -111°; C7-C10-B11-O12 135°; C10-B11-O12-H34 177°, 10.5
- 5: C2-C3-C4-C5 145°; C1-C2-C7-C8 134°; C2-C7-C8-O9 -117°; C7-C10-B11-O12 136°; C10-B11-O12-H34 177°, 17.2

N#CCCC(CN)CN:

- 1: C2-C3-C4-C5 -52°; C3-C4-C5-C6 165°; C4-C5-C6-N7 -63°; C5-C6-N7-H17 -68°; C4-C5-C8-N9 65°, 0.0
- 2: C2-C3-C4-C5 -57°; C3-C4-C5-C6 171°; C4-C5-C6-N7 -168°; C5-C6-N7-H17 70°; C4-C5-C8-N9 72°, 0.5
- 3: C2-C3-C4-C5 55°; C3-C4-C5-C6 68°; C4-C5-C6-N7 -70°; C5-C6-N7-H17 180°; C4-C5-C8-N9 -65°, 1.5
- 4: C2-C3-C4-C5 -54°; C3-C4-C5-C6 170°; C4-C5-C6-N7 -63°; C5-C6-N7-H17 66°; C4-C5-C8-N9 68°, 2.8
- 5: C2-C3-C4-C5 54°; C3-C4-C5-C6 65°; C4-C5-C6-N7 -69°; C5-C6-N7-H17 -60°; C4-C5-C8-N9 171°, 4.4

CC#CCC(=O)C(=O)Cc1ccc(Cl)cc1:

- 1: C3-C4-C5-O6 109°; C4-C5-C7-O8 -35°; C5-C7-C9-C10 -74°; C7-C9-C10-C11 -83°, 0.0
- 2: C3-C4-C5-O6 2°; C4-C5-C7-O8 -13°; C5-C7-C9-C10 -77°; C7-C9-C10-C11 97°, 7.7
- 3: C3-C4-C5-O6 1°; C4-C5-C7-O8 12°; C5-C7-C9-C10 80°; C7-C9-C10-C11 -96°, 7.7

COC(=O)c1cccnc1CCO:

- 1: C1-O2-C3-O4 2°; O2-C3-C5-C6 27°; N9-C10-C11-C12 81°; C10-C11-C12-O13 58°; C11-C12-O13-H24 38°; hydrogen bond O13-H···O4 1.97 Å, 0.0
- 2: C1-O2-C3-O4 -1°; O2-C3-C5-C6 -14°; N9-C10-C11-C12 14°; C10-C11-C12-O13 -68°; C11-C12-O13-H24 64°; hydrogen bond O13-H···N9 2.08 Å, 0.3
- 3: C1-O2-C3-O4 -1°; O2-C3-C5-C6 157°; N9-C10-C11-C12 16°; C10-C11-C12-O13 -69°; C11-C12-O13-H24 63°; hydrogen bond O13-H···N9 2.07 Å, 2.8
- 4: C1-O2-C3-O4 -1°; O2-C3-C5-C6 -26°; N9-C10-C11-C12 -71°; C10-C11-C12-O13 68°; C11-C12-O13-H24 -33°; hydrogen bond O13-H···N9 2.07 Å, 4.1